Bonds broken and formed, calculated (gas phase, 298.15 K, bond dissociation enthalpies in kJ/mol, from a machine-learned potential, ±1.8 kJ/mol):

C=CC[SiH2]CC + hydrogen sulfide, S → C=CC[SiH2]S + ethane, CC
Broken: Si-C in C=CC[SiH2]CC 365, S-H in hydrogen sulfide, S 380
Formed: Si-S in C=CC[SiH2]S 385, C-H in ethane, CC 423
ΔH = 745 - 808 = -63 kJ/mol

C=C[SiH2]C + methane, C → ethane, CC + C=C[SiH3]
Broken: C-Si in C=C[SiH2]C 369, C-H in methane, C 438
Formed: C-C in ethane, CC 377, Si-H in C=C[SiH3] 378
ΔH = 807 - 755 = 52 kJ/mol

CC(=O)NC[SiH2]S + hydrogen, [H][H] → CC(=O)NC[SiH3] + hydrogen sulfide, S
Broken: Si-S in CC(=O)NC[SiH2]S 385, H-H in hydrogen, [H][H] 435
Formed: Si-H in CC(=O)NC[SiH3] 386, S-H in hydrogen sulfide, S 380
ΔH = 820 - 766 = 54 kJ/mol